**Geometry, computed (isolated molecules, Å, at the energy minimum)**

20
C4H8N2O4S2
H -2.5663 -2.1713 2.4783
H 1.8498 0.4582 -3.0333
C 1.1948 -0.0220 -0.0810
O -0.5606 -1.6367 2.5596
H -2.1885 -0.8022 3.5427
H 1.1361 1.7520 -4.0426
C -1.8471 -1.7688 3.1852
S 0.4750 1.9228 -1.8433
C 0.9456 1.0128 -3.2682
H -1.6913 -2.4530 4.0099
O 1.5463 2.7677 -1.4550
N 0.2419 0.7337 -0.6863
H -0.7057 0.6886 -0.3115
H 1.4343 -1.3313 1.4405
N 0.7303 -0.7644 0.9959
O -1.5066 -0.2191 1.0838
S 2.7739 -0.1438 -0.5145
O -0.8429 2.4328 -2.0225
H 0.1251 0.3600 -3.5487
C -0.5442 -0.8162 1.5110
SMILES: COC(=O)NC(=S)NS(C)(=O)=O

25
C10H9N3O2S
C -0.3907 -0.4606 3.2607
O -1.4531 1.3078 -1.7458
N 0.4449 0.2882 -2.5580
C 1.6391 -1.6773 2.7975
C 0.6752 -1.2470 3.7062
H -0.5443 0.4429 -0.4517
O -0.8650 1.4295 -3.9185
S 2.4034 -1.1696 -1.6530
C 1.5585 -1.3342 1.4542
H -1.1422 -0.1246 3.9596
C -0.6979 1.0363 -2.6570
H 2.4615 -2.2867 3.1426
H -2.9298 1.6527 -3.8829
N 0.2893 -0.1239 -0.3080
N 0.8475 -1.8981 6.2084
C -2.0416 2.2208 -4.1430
H -2.0018 3.1284 -3.5483
H 2.3084 -1.6709 0.7605
C 1.0021 -0.3248 -1.4303
C 0.4952 -0.5470 1.0123
H -1.3011 0.4913 1.5804
H -2.0287 2.4525 -5.2006
C 0.7723 -1.6079 5.0894
C -0.4759 -0.1171 1.9266
H 0.9749 0.1393 -3.4013
SMILES: COC(=O)NC(=S)Nc1ccc(C#N)cc1

27
C10H9F3N2O2S
O -0.8019 2.5779 -3.8251
C -0.6802 1.8560 -2.7112
F 1.7348 -2.7669 4.7573
F 0.1809 -4.0154 3.9506
C 0.4670 -0.4696 0.5574
S 2.7885 0.2824 -1.7213
C -0.6915 -0.6016 1.3331
C -2.1244 3.0851 -4.0581
C 1.6612 -1.7927 2.1681
H 2.5810 -2.2543 2.4960
C 0.5123 -1.9197 2.9348
N 0.3093 0.2877 -0.6141
C -0.6716 -1.3214 2.5125
H -0.6309 0.6455 -0.7691
F -0.3362 -2.2727 5.0983
H -1.6086 -0.1292 1.0055
H -2.0590 3.6300 -4.9914
C 0.5259 -2.7400 4.1873
C 1.1816 0.6366 -1.5739
H -2.8306 2.2642 -4.1382
O -1.5880 1.6317 -1.9364
H -1.5695 -1.4119 3.1057
H 1.2612 1.6803 -3.3087
N 0.6105 1.4176 -2.5862
H 2.5478 -0.9723 0.3936
H -2.4208 3.7429 -3.2465
C 1.6514 -1.0702 0.9799
SMILES: COC(=O)NC(=S)Nc1ccc(C(F)(F)F)cc1

26
C9H9N3O4S
C 2.4862 -1.7677 0.6414
S -1.0580 1.0030 -2.8591
C 1.3461 -0.9897 0.6725
O -3.6454 2.4292 0.8639
H 0.8790 -0.7593 1.6210
C 1.3793 -0.7848 -1.7390
C -4.0793 2.5835 2.2240
O 4.7573 -3.1078 -1.7321
H -2.8260 2.0745 -1.2643
H -0.6653 0.3957 0.6348
H 3.0039 -1.8078 -2.7077
H -4.9632 3.2069 2.1706
O 4.7256 -3.2704 0.4281
H 0.9534 -0.4076 -2.6516
O -1.9417 1.1712 1.6349
C -1.1635 0.9188 -1.2141
C 3.0635 -2.0468 -0.5896
N -2.2275 1.5975 -0.6098
C 2.5263 -1.5683 -1.7710
C 0.7838 -0.4915 -0.5116
C -2.5502 1.6855 0.7185
N -0.3686 0.2846 -0.3330
H 2.9295 -2.1563 1.5440
H -3.3028 3.0635 2.8119
N 4.2729 -2.8702 -0.6354
H -4.3152 1.6142 2.6527
SMILES: COC(=O)NC(=S)Nc1ccc([N+](=O)[O-])cc1

27
C7H16N2OS
N 0.1001 -0.0840 0.3052
C -2.4006 -0.0816 -2.5245
N -1.6756 -1.4482 -0.0859
H -2.0433 -2.3805 -0.0142
H -1.7138 -0.9227 -2.6250
H 2.3386 2.3647 0.6916
C 2.5277 -0.2278 -0.1369
H 2.3607 -0.0263 -1.1956
C 1.4286 0.4146 0.7046
H -2.5542 0.2818 0.7007
H 1.2006 2.1077 -0.6323
H -3.5878 -0.7581 -0.3192
H 0.8803 0.6580 2.7792
H -2.1641 0.6755 -3.2649
C -0.3859 -1.3359 0.3759
O -2.2747 0.5336 -1.2528
H -0.4457 0.5558 -0.2557
H 1.6990 -0.8720 2.4274
C -2.5858 -0.3427 -0.1926
C 1.3847 1.9133 0.4257
H -3.4242 -0.4330 -2.6790
C 1.6698 0.1880 2.1927
H 2.5513 -1.3032 0.0172
H 0.6011 2.3940 1.0123
H 2.6228 0.6383 2.4712
S 0.3970 -2.7010 0.9296
H 3.4935 0.1918 0.1455
SMILES: COCNC(=S)NC(C)(C)C

22
C5H12N2O2S
H -2.9263 0.3576 -0.8185
H -3.0059 -0.5358 -2.3552
H 0.5722 -1.4920 2.1870
H -2.9853 1.2414 -2.3625
H 2.7766 -1.6498 0.0773
H -0.9290 2.3187 -1.8409
H -0.9902 2.3720 0.4214
O 2.9106 -0.1897 1.4595
C 0.9139 -1.5716 1.1561
O -1.1965 0.2752 -1.9684
H -0.0482 -0.7458 -0.5543
C -0.5518 1.3914 -1.4045
H 0.6062 -2.5407 0.7634
H 0.5014 1.2655 -1.6559
C -0.1430 0.6344 0.9095
N -0.7332 1.4875 0.0209
C -2.6099 0.3455 -1.8619
N 0.2438 -0.5399 0.3899
H 2.2933 0.2076 2.0874
S 0.0266 1.0755 2.5165
H 2.8459 -2.2445 1.7388
C 2.4289 -1.4627 1.0946
SMILES: COCNC(=S)NCCO